# Heats of reaction, computed (gas phase, 298.15 K, machine-learned potential, ±0.03 eV)

reaction: heat of reaction (eV); ΔG (eV)
Fc1cnc(Cl)cn1 + ClCl (chlorine) → Fc1ncc(Cl)nc1Cl + Cl (hydrogen chloride): -1.184; -1.162